# Calculated enthalpies of isomers (gas phase, 298.15 K, ±1 kJ/mol)

## C10H19NO2

isomer,relative enthalpy (kJ/mol)
C[C@]12CCC[C@H]1CCOC[C@H]2NO,5.9
C[C@]12CCC[C@H]1CCOC[C@@H]2NO,3.1
C[C@]12CCC[C@@H]1CCOC[C@H]2NO,2.5
C[C@]12CCC[C@@H]1CCOC[C@@H]2NO,0.0

## C6H3F5N4OS

isomer,relative enthalpy (kJ/mol)
FC(F)O/N=C\c1nc(C(F)(F)F)nnc1S,21.1
FC(F)O/N=C/c1nc(C(F)(F)F)nnc1S,0.0